A distorted molecule: calculated positions (Å) and forces (eV/Å, ±0.009); atoms in the order of the SMILES, hydrogens last

**O=C(OCB(O)O)OCc1ccco1**

Energy above the relaxed shape: 0.379 eV

{"atoms": ["O", "C", "O", "C", "B", "O", "O", "O", "C", "C", "C", "C", "C", "O", "H", "H", "H", "H", "H", "H", "H", "H", "H"],
 "positions": [[0.957, -1.32, 0.258], [-0.088, -0.958, -0.274], [-0.271, -0.716, -1.567], [0.92, -0.918, -2.394], [0.526, -0.619, -3.868], [-0.752, -0.271, -4.23], [1.485, -0.812, -4.869], [-1.267, -0.721, 0.292], [-1.194, -0.854, 1.78], [-0.653, 0.4, 2.382], [0.622, 0.672, 2.853], [0.538, 2.047, 3.318], [-0.753, 2.43, 3.191], [-1.508, 1.449, 2.604], [1.216, -2.014, -2.248], [1.726, -0.311, -2.042], [-1.282, -0.178, -3.446], [1.137, -0.552, -5.703], [-0.614, -1.721, 2.018], [-2.25, -0.982, 2.008], [1.525, 0.094, 2.756], [1.316, 2.622, 3.735], [-1.341, 3.259, 3.447]],
 "forces": [[-1.722, 0.544, -0.714], [1.059, -0.24, 0.315], [0.904, 0.102, -0.685], [-0.506, -2.046, 0.696], [0.141, -0.37, -1.929], [1.075, -0.067, -0.071], [-0.619, 0.14, 2.165], [0.588, -0.376, 1.548], [-1.048, 1.312, -1.129], [1.041, -0.774, 0.567], [-1.365, 1.372, -0.627], [-0.525, -1.08, -0.084], [-0.061, -1.076, -0.607], [0.857, -0.574, 0.067], [-0.137, 1.513, -0.376], [0.492, 0.345, 0.352], [-0.444, 0.059, 0.392], [-0.381, 0.212, -1.015], [0.332, -0.276, 0.177], [0.155, -0.073, 0.301], [-0.256, -0.21, 0.004], [0.623, 0.475, 0.355], [-0.2, 1.087, 0.299]]}